Computed geometry (isolated molecules, Å, at the energy minimum)

54
C22H30O2
C 6.671 -2.975 -0.840
H -2.882 -1.628 0.409
H -1.749 2.375 -1.104
H -2.875 0.386 3.161
O -2.661 0.847 -0.179
C 0.072 0.241 1.317
H 7.679 -3.335 -0.708
C 3.431 0.219 -1.415
H 3.589 -1.919 -1.452
H 6.202 -2.606 0.059
H 5.058 -1.000 -3.243
C 4.246 -1.067 -1.267
H -0.629 0.298 3.339
H -5.306 1.401 -0.661
C 1.296 0.822 1.668
H 3.297 1.309 1.077
C -0.028 -0.362 0.060
H -0.950 -0.832 -0.241
H -4.872 0.969 2.323
H -6.265 -0.846 1.155
O -4.743 -1.159 -0.199
H 3.080 0.303 -2.447
H -2.944 4.171 0.238
C -4.497 1.278 1.341
H 4.741 -3.780 -1.580
H 4.078 1.078 -1.228
C 2.259 0.256 -0.477
H 6.047 -0.206 -2.036
C -2.342 0.361 2.215
H -4.964 3.372 1.563
C 6.321 -2.315 -2.143
H -6.654 -0.645 -0.564
H 4.582 -1.148 -0.230
H 7.125 -2.303 -2.868
C 5.433 -1.093 -2.219
C 2.366 0.839 0.784
H 0.947 -0.824 -1.786
H -4.065 -1.464 1.722
H -1.434 2.306 0.633
C 5.786 -3.684 -1.833
C -1.005 0.282 2.320
C -2.207 2.196 -0.134
H 6.198 -4.523 -2.372
C -3.726 -1.042 0.766
H 1.402 1.276 2.646
H -4.027 3.169 -0.717
C -5.901 -0.450 0.197
C 1.049 -0.351 -0.816
C -4.083 2.748 1.406
C -3.346 3.162 0.135
C -3.268 0.398 1.022
C -5.604 1.031 0.319
H -6.506 1.568 0.622
H -3.423 2.899 2.264
SMILES: C(=C/[C@@]12COCC[C@@H]1CCCO2)/c1ccc(CCCC2CC2)cc1

54
C22H30O2
O -1.778 -0.474 1.089
H -1.531 -2.304 0.162
C 3.977 0.956 1.140
H -0.842 0.226 -1.381
C 4.153 -0.563 1.243
H -5.986 -1.037 1.070
H 4.583 1.343 0.320
H 4.084 -3.000 -2.113
C 2.542 1.361 0.930
C 0.790 2.298 -0.453
H -3.142 -1.463 -2.294
C -2.818 -0.623 -1.676
H -3.433 0.772 2.738
H 4.358 1.415 2.055
H -0.485 1.199 2.472
H 6.080 -2.239 -0.807
H -1.706 3.375 -0.140
H 4.158 0.037 -1.611
C -1.146 -1.280 0.094
C -3.671 -0.580 -0.412
C -5.839 -0.018 0.687
C -0.179 1.995 0.504
C 4.473 -2.015 -2.325
H -3.754 -1.599 -0.014
C 4.321 -0.972 -1.257
H 2.855 2.197 -1.019
H -5.066 0.927 -1.082
O -5.139 0.748 1.653
C 2.127 1.971 -0.250
C 0.242 1.415 1.704
C 1.579 1.108 1.910
H 1.880 0.659 2.849
H -5.614 -0.726 -1.330
C -1.328 -0.745 -1.315
H 6.408 -0.948 -2.048
C -2.959 0.207 0.699
C -5.089 -0.068 -0.633
C -1.584 2.359 0.223
H -6.814 0.452 0.576
H -3.624 2.171 0.047
H 4.398 -1.710 -3.358
H 3.761 -2.401 0.210
C 3.629 -1.331 0.032
H -3.974 -0.855 2.258
H -2.985 0.284 -2.260
C -3.873 0.188 1.932
H -0.809 -1.411 -2.006
C -2.713 1.640 0.299
C 5.675 -1.557 -1.541
H -0.091 -1.298 0.366
H 3.638 -0.920 2.138
H 0.490 2.777 -1.378
H 5.214 -0.784 1.378
H 2.554 -1.160 -0.071
SMILES: C(=C/[C@@]12COCC[C@H]1CCCO2)/c1ccc(CCCC2CC2)cc1

54
C22H30O2
H -2.830 -2.583 -2.387
H 6.230 0.302 1.992
C -3.900 -2.422 -2.552
H -5.418 1.167 -1.397
C -4.332 1.146 -1.241
H -5.294 -0.826 -2.658
H 0.344 -0.614 -1.178
C 2.156 -0.478 1.693
C 7.722 2.526 2.332
H -4.152 -2.871 -3.514
C 6.842 2.791 1.139
H -3.471 1.967 -4.269
C 0.541 -0.541 -0.117
C -4.711 -3.061 -1.428
H -1.028 -0.331 2.866
C 1.853 -0.550 0.330
C -0.524 -0.456 0.788
H 8.308 1.618 2.329
C 5.625 1.008 2.571
H 4.186 -1.123 1.556
H -1.707 -0.244 -1.701
H 2.660 -0.625 -0.388
C 1.098 -0.397 2.594
O -3.665 1.849 -2.270
H -5.068 1.427 -3.719
H 5.668 0.673 3.611
C -4.456 -2.349 -0.108
H -4.092 1.642 -0.303
C 4.184 0.961 2.080
O -4.657 -0.939 -0.192
H -3.436 -2.558 0.228
H 8.195 3.370 2.809
H -4.462 -4.117 -1.309
C 3.583 -0.442 2.161
C -0.219 -0.390 2.149
H 6.844 2.058 0.345
C 6.234 2.379 2.449
H -2.489 -0.208 -3.679
C -3.986 1.333 -3.551
H 3.572 1.648 2.670
C -4.206 -0.933 -2.564
H 3.639 -0.799 3.192
H -5.774 -2.998 -1.672
H -5.147 -2.689 0.660
H 5.721 3.159 2.998
C -1.932 -0.447 0.377
H -2.655 -0.520 1.182
C -3.577 -0.126 -3.692
C -2.396 -0.355 -0.873
H 1.305 -0.345 3.656
H -3.918 -0.509 -4.656
H 4.138 1.316 1.047
H 6.727 3.813 0.812
C -3.872 -0.312 -1.200
SMILES: C(=C\[C@@]12COCC[C@H]1CCCO2)/c1ccc(CCCC2CC2)cc1

42
C17H21NS3
H -1.956 0.440 -2.525
C -0.440 -2.466 0.687
H 1.055 -1.082 -0.545
C 0.600 1.353 1.313
H -2.550 0.139 -0.222
H -0.134 0.852 1.950
C -1.176 1.086 -2.124
H -0.553 -0.513 -4.724
H 2.500 -4.924 1.296
H -1.921 2.141 0.784
H -1.439 4.527 0.574
H 0.144 4.645 2.301
S -1.934 2.644 -1.561
H 1.468 0.695 1.238
H 1.185 -0.170 -4.634
H -2.526 -1.870 0.855
C 0.995 2.697 1.929
C 0.258 -0.209 -4.065
C -1.585 -0.359 -0.183
H -0.917 -3.715 -0.989
C -1.574 -1.536 0.455
S 0.369 -1.475 -2.756
H 1.810 3.133 1.348
C 0.807 -4.443 0.064
C -0.249 -3.566 -0.152
C -0.493 0.413 -0.889
H 2.146 -3.007 2.822
H 0.953 -5.280 -0.605
H 1.352 2.558 2.950
C 1.480 -3.165 1.986
H 0.275 -1.445 2.432
C -0.175 3.672 1.932
H 0.725 2.138 -0.673
C -0.011 1.610 -0.055
H 1.538 0.247 -1.590
C 0.425 -2.284 1.767
H -0.952 3.292 2.613
N -0.690 3.845 0.569
S -0.022 1.474 -3.460
C -1.180 2.566 0.091
C 0.714 -0.417 -1.334
C 1.678 -4.243 1.130
SMILES: C(=C/[C@@]12CSCS[C@@H]1S[C@@H]1NCCC[C@H]12)/c1ccccc1